Calculated positions (Å), relaxed positions (Å), forces (meV/Å, ±9) and work on the way back, half of force times distance (meV), distorted molecules. Atoms in the order of the SMILES, hydrogens last

## C/N=C\C(N)=O

Positions:
C1 -1.559 -0.144 0.727
N2 -0.909 -1.169 -0.349
C3 0.052 -0.775 -0.927
C4 0.957 0.344 -0.545
N5 1.627 0.510 0.555
O6 1.379 0.867 -1.818
H7 -1.696 -0.556 1.535
H8 -2.684 0.129 0.432
H9 -1.078 0.894 0.673
H10 0.466 -1.453 -1.813
H11 2.193 1.191 0.557
H12 1.297 -0.153 1.282

Relaxed positions:
C1 -1.580 -0.078 0.562
N2 -1.033 -1.048 -0.374
C3 0.093 -0.841 -0.920
C4 1.006 0.351 -0.743
N5 1.541 0.509 0.494
O6 1.254 1.084 -1.680
H7 -1.617 -0.535 1.550
H8 -2.606 0.125 0.266
H9 -1.031 0.863 0.620
H10 0.443 -1.559 -1.656
H11 2.190 1.261 0.644
H12 1.339 -0.131 1.237

Forces:
C1 -136 4644 -10769
N2 -7765 10 4796
C3 6100 -85 -2945
C4 2355 1444 -10622
N5 -6504 -7203 1192
O6 -1808 -1256 6748
H7 -418 -4145 8580
H8 2372 -947 -155
H9 -238 -1686 564
H10 -634 1729 1835
H11 5531 5991 908
H12 1145 1502 -133

Work:
C1 1043
N2 422
C3 118
C4 1114
N5 247
O6 442
H7 4
H8 107
H9 6
H10 60
H11 241
H12 44

Sum of the work: 3848 meV. Energy above the relaxed shape: 3981 meV

## C1=C[C@@H](C2CC2)OOC1

Positions:
C1 1.671 0.395 -1.584
C2 0.362 0.415 -1.242
C3 0.154 0.199 0.316
C4 -1.197 -0.641 0.346
C5 -2.418 0.057 0.265
C6 -1.894 -0.657 1.538
O7 1.222 -0.339 0.981
O8 2.347 0.526 0.747
C9 2.777 0.306 -0.622
H10 1.847 0.481 -2.689
H11 -0.358 0.658 -1.907
H12 -0.177 1.253 0.785
H13 -1.013 -1.552 -0.101
H14 -3.404 -0.523 -0.004
H15 -2.541 1.090 0.405
H16 -2.226 -1.548 2.017
H17 -1.573 0.073 2.472
H18 3.600 0.989 -0.792
H19 3.137 -0.892 -0.647

Relaxed positions:
C1 1.657 0.415 -1.623
C2 0.395 0.499 -1.215
C3 0.043 0.272 0.227
C4 -1.118 -0.663 0.379
C5 -2.498 -0.067 0.383
C6 -1.916 -0.634 1.647
O7 1.132 -0.350 0.903
O8 2.289 0.505 0.688
C9 2.749 0.213 -0.619
H10 1.927 0.507 -2.667
H11 -0.417 0.696 -1.903
H12 -0.191 1.221 0.726
H13 -0.995 -1.619 -0.112
H14 -3.285 -0.617 -0.109
H15 -2.577 1.007 0.306
H16 -2.312 -1.568 2.012
H17 -1.600 0.059 2.412
H18 3.561 0.924 -0.775
H19 3.158 -0.801 -0.660

Forces:
C1 -1882 723 -2326
C2 4975 -589 4438
C3 -4418 3288 -2269
C4 6633 590 -724
C5 -5122 -2210 873
C6 -574 2828 6115
O7 42 -1072 -31
O8 421 629 -963
C9 309 -4159 1204
H10 508 -56 1217
H11 -2451 349 -1688
H12 911 -1994 -756
H13 -126 -1743 -1298
H14 2218 1403 -322
H15 184 1124 -222
H16 -881 -589 -476
H17 -496 -1623 -2747
H18 63 -3 35
H19 -314 3105 -58

Work:
C1 66
C2 117
C3 466
C4 244
C5 393
C6 372
O7 5
O8 10
C9 191
H10 33
H11 76
H12 48
H13 64
H14 83
H15 -39
H16 45
H17 100
H18 -1
H19 138

Sum of the work: 2412 meV. Energy above the relaxed shape: 2505 meV

## C[C@@H](CN)CS

Positions:
C1 0.082 1.091 -1.570
C2 0.096 0.613 -0.100
C3 -1.115 -0.204 0.208
N4 -1.081 -0.729 1.617
C5 1.430 -0.096 0.277
S6 1.684 -1.681 -0.543
H7 -0.845 1.574 -1.777
H8 0.876 1.759 -1.718
H9 0.209 0.226 -2.208
H10 0.088 1.524 0.585
H11 -1.097 -1.130 -0.435
H12 -2.001 0.340 -0.026
H13 -1.846 -1.372 1.768
H14 -1.157 0.035 2.265
H15 1.504 -0.228 1.343
H16 2.285 0.548 -0.027
H17 0.902 -2.360 0.252

Relaxed positions:
C1 0.085 1.083 -1.530
C2 0.112 0.631 -0.077
C3 -1.103 -0.235 0.226
N4 -1.065 -0.742 1.597
C5 1.425 -0.064 0.281
S6 1.697 -1.666 -0.534
H7 -0.848 1.594 -1.765
H8 0.907 1.767 -1.740
H9 0.181 0.225 -2.195
H10 0.058 1.520 0.563
H11 -1.094 -1.093 -0.450
H12 -2.004 0.345 -0.003
H13 -1.849 -1.357 1.767
H14 -1.153 0.023 2.254
H15 1.496 -0.228 1.351
H16 2.266 0.559 -0.024
H17 0.891 -2.362 0.276

Forces:
C1 -330 -1420 1467
C2 1046 1298 585
C3 488 -2418 667
N4 208 194 -1220
C5 -61 907 -688
S6 623 280 -546
H7 -674 361 -311
H8 1099 987 -384
H9 -33 -103 -277
H10 -115 -801 -779
H11 -94 921 399
H12 -767 501 -153
H13 -39 179 69
H14 -189 174 272
H15 -59 -149 277
H16 -557 -413 86
H17 -546 -498 535

Work:
C1 35
C2 27
C3 46
N4 13
C5 13
S6 4
H7 3
H8 25
H9 -1
H10 12
H11 14
H12 1
H13 1
H14 -3
H15 1
H16 3
H17 10

Sum of the work: 203 meV. Energy above the relaxed shape: 204 meV

## COc1ccc([C@@H](CN)CS(C)(=O)=O)cc1

Positions:
C1 -3.676 0.350 -2.905
O2 -2.452 0.946 -3.060
C3 -1.618 0.455 -2.108
C4 -1.983 -0.476 -1.141
C5 -1.036 -0.909 -0.212
C6 0.268 -0.433 -0.225
C7 1.267 -0.891 0.808
C8 2.475 -1.561 0.147
N9 3.366 -2.120 1.158
C10 1.736 0.238 1.724
S11 0.489 0.865 2.829
C12 -0.474 2.003 1.880
O13 1.165 1.627 3.839
O14 -0.363 -0.229 3.209
C15 0.616 0.501 -1.208
C16 -0.309 0.943 -2.136
H17 -3.786 -0.635 -3.220
H18 -4.298 0.690 -2.146
H19 -4.270 0.930 -3.906
H20 -2.988 -0.867 -1.092
H21 -1.334 -1.614 0.552
H22 0.777 -1.633 1.443
H23 3.037 -0.820 -0.423
H24 2.097 -2.298 -0.569
H25 2.935 -2.921 1.601
H26 4.225 -2.444 0.737
H27 2.515 -0.124 2.395
H28 2.133 1.090 1.170
H29 -0.955 1.486 1.055
H30 0.171 2.805 1.530
H31 -1.214 2.392 2.577
H32 1.623 0.898 -1.247
H33 -0.043 1.665 -2.895

Relaxed positions:
C1 -3.775 0.446 -3.072
O2 -2.452 0.946 -3.060
C3 -1.618 0.455 -2.108
C4 -1.983 -0.476 -1.141
C5 -1.036 -0.909 -0.212
C6 0.268 -0.433 -0.225
C7 1.267 -0.891 0.808
C8 2.475 -1.561 0.147
N9 3.366 -2.120 1.158
C10 1.736 0.238 1.724
S11 0.489 0.865 2.829
C12 -0.474 2.003 1.880
O13 1.165 1.627 3.839
O14 -0.363 -0.229 3.209
C15 0.616 0.501 -1.208
C16 -0.309 0.943 -2.136
H17 -3.786 -0.635 -3.220
H18 -4.298 0.690 -2.146
H19 -4.270 0.930 -3.906
H20 -2.988 -0.867 -1.092
H21 -1.334 -1.614 0.552
H22 0.777 -1.633 1.443
H23 3.037 -0.820 -0.423
H24 2.097 -2.298 -0.569
H25 2.935 -2.921 1.601
H26 4.225 -2.444 0.737
H27 2.515 -0.124 2.395
H28 2.133 1.090 1.170
H29 -0.955 1.486 1.055
H30 0.171 2.805 1.530
H31 -1.214 2.392 2.577
H32 1.623 0.898 -1.247
H33 -0.043 1.665 -2.895

Forces:
C1 -3455 3859 -6444
O2 974 -658 1259
C3 1224 276 228
C4 30 -30 57
C5 57 23 -2
C6 -21 -23 -15
C7 -2 29 21
C8 5 -7 5
N9 -9 23 -2
C10 -1 10 -26
S11 -12 -21 11
C12 7 10 -3
O13 10 9 8
O14 6 4 -7
C15 27 28 -18
C16 36 -59 79
H17 377 -1967 187
H18 -478 218 1983
H19 1141 -1658 2605
H20 90 -14 56
H21 -6 -1 1
H22 -2 -9 -2
H23 2 0 -4
H24 4 -5 -8
H25 -2 -12 4
H26 4 -7 1
H27 0 -2 2
H28 -3 -8 9
H29 -5 4 3
H30 -8 -7 -1
H31 4 -2 -1
H32 9 -1 5
H33 0 -3 4

Work:
C1 894
O2 0
C3 0
C4 0
C5 0
C6 0
C7 0
C8 0
N9 0
C10 0
S11 0
C12 0
O13 0
O14 0
C15 0
C16 0
H17 0
H18 0
H19 0
H20 0
H21 0
H22 0
H23 0
H24 0
H25 0
H26 0
H27 0
H28 0
H29 0
H30 0
H31 0
H32 0
H33 0

Sum of the work: 894 meV. Energy above the relaxed shape: 1052 meV

## NCc1cccnc1N[N+](=O)[O-]

Positions:
N1 1.999 1.605 0.985
C2 0.924 0.642 1.215
C3 0.161 0.391 -0.058
C4 0.017 1.386 -1.022
C5 -0.645 1.110 -2.209
C6 -1.139 -0.170 -2.414
N7 -1.038 -1.136 -1.499
C8 -0.419 -0.842 -0.361
N9 -0.284 -1.863 0.571
N10 -1.071 -1.932 1.696
O11 -1.368 -0.848 2.156
O12 -1.326 -3.023 2.166
H13 2.392 1.898 1.868
H14 2.749 1.175 0.459
H15 1.264 -0.318 1.613
H16 0.245 1.063 1.955
H17 0.455 2.355 -0.832
H18 -0.761 1.866 -2.971
H19 -1.638 -0.439 -3.335
H20 -0.497 -2.831 0.063

Relaxed positions:
N1 1.999 1.605 0.985
C2 0.924 0.642 1.215
C3 0.161 0.391 -0.058
C4 0.017 1.386 -1.022
C5 -0.645 1.110 -2.209
C6 -1.139 -0.170 -2.414
N7 -1.038 -1.136 -1.499
C8 -0.419 -0.842 -0.361
N9 -0.302 -1.951 0.524
N10 -1.071 -1.932 1.696
O11 -1.368 -0.848 2.156
O12 -1.326 -3.023 2.166
H13 2.392 1.898 1.868
H14 2.749 1.175 0.459
H15 1.264 -0.318 1.613
H16 0.245 1.063 1.955
H17 0.455 2.355 -0.832
H18 -0.761 1.866 -2.971
H19 -1.638 -0.439 -3.335
H20 -0.497 -2.831 0.063

Forces:
N1 16 -5 -8
C2 4 30 -17
C3 -60 258 -289
C4 59 36 42
C5 5 30 -11
C6 29 -37 56
N7 -20 -255 148
C8 -40 1638 -57
N9 -264 -5595 -2089
N10 -305 1117 688
O11 -468 215 561
O12 172 10 -353
H13 -1 3 4
H14 -13 6 8
H15 1 6 7
H16 -3 -2 0
H17 -3 14 -14
H18 -6 -10 8
H19 3 -9 -3
H20 891 2552 1319

Work:
N1 0
C2 0
C3 0
C4 0
C5 0
C6 0
N7 0
C8 0
N9 298
N10 0
O11 0
O12 0
H13 0
H14 0
H15 0
H16 0
H17 0
H18 0
H19 0
H20 0

Sum of the work: 298 meV. Energy above the relaxed shape: 318 meV